## Geometry, computed (isolated molecules, Å, at the energy minimum)

### N#Cc1ccc(CCCc2ccc(Cl)cc2)cc1, C16H14ClN

Rotational constants (GHz): 0.734, 0.166, 0.144

32
C16H14ClN
H 0.266 1.691 0.071
C -0.756 0.688 -3.020
C 1.553 -0.751 -0.510
H 0.695 2.500 -1.423
H 2.464 -1.327 -0.684
C 1.722 0.640 -1.124
Cl -4.367 -0.888 -3.637
H -0.663 -1.632 0.805
H 2.568 1.148 -0.656
C -1.876 0.615 -0.906
C 0.479 1.523 -0.986
H -1.873 -0.058 -4.704
N 0.229 -0.471 6.252
H 3.136 0.215 1.476
C -0.740 0.936 -1.646
C 0.451 -0.524 5.116
C 2.195 -0.163 1.854
H 1.973 0.526 -2.180
C 1.936 -0.098 3.213
C -2.999 0.057 -1.509
C -1.866 0.131 -3.640
C 0.727 -0.589 3.710
C -0.209 -1.146 2.840
H 0.110 0.938 -3.620
H -1.887 0.804 0.160
H 0.743 -1.277 -1.018
C 0.065 -1.202 1.480
H -1.140 -1.531 3.231
C -2.981 -0.185 -2.874
H 2.660 0.327 3.893
C 1.265 -0.711 0.967
H -3.877 -0.189 -0.930

### N#Cc1ccc(CCCc2ccccc2)cc1, C16H15N

Rotational constants (GHz): 0.990, 0.241, 0.208

32
C16H15N
H 2.921 2.732 2.520
C -2.794 -2.455 -1.693
H -3.304 -3.407 -1.729
H -1.148 1.002 0.772
H 2.728 1.847 -1.666
C 2.897 2.420 0.395
C 1.871 0.934 1.985
H -2.573 -2.311 -3.826
C 2.591 2.088 1.717
C -2.552 -1.846 -0.467
H 1.184 -1.765 1.963
C 0.635 -1.137 1.259
H 1.641 0.680 3.011
C 1.764 0.436 -0.360
N 4.238 4.576 -0.125
C -1.622 0.033 0.938
H -2.567 0.231 1.450
H 0.506 -1.718 0.345
C -0.739 -0.816 1.855
H 1.442 -0.207 -1.168
C -1.899 -0.614 -0.394
H -1.425 -0.119 -3.724
C 1.444 0.094 0.953
C 2.484 1.588 -0.645
H -0.610 -0.290 2.804
H -1.245 -1.755 2.086
C -1.501 -0.005 -1.583
C 3.639 3.613 0.108
C -2.386 -1.838 -2.872
C -1.741 -0.609 -2.814
H -2.880 -2.333 0.444
H -0.999 0.953 -1.542